Bond lengths and angles (computed, gas phase, atoms numbered as in the SMILES, hydrogens last):

**CC(C)[C@@H]1C[C@@H](Br)CCC1=O**

bond: length (Å)
C1-C2: 1.525
C2-C3: 1.525
C2-C4: 1.532
C4-C5: 1.535
C5-C6: 1.518
C6-Br7: 1.967
C6-C8: 1.517
C8-C9: 1.529
C9-C10: 1.512
C10=O11: 1.212
C10-C4: 1.520
C1-H12: 1.090
C1-H13: 1.090
C1-H14: 1.091
C2-H15: 1.092
C3-H16: 1.088
C3-H17: 1.091
C3-H18: 1.090
C4-H19: 1.097
C5-H20: 1.094
C5-H21: 1.089
C6-H22: 1.086
C8-H23: 1.095
C8-H24: 1.089
C9-H25: 1.093
C9-H26: 1.087

angle: value (degrees)
C1-C2-C3: 110.6
C1-C2-C4: 111.0
C3-C2-C4: 113.1
C2-C4-C5: 114.1
C2-C4-C10: 113.0
C5-C4-C10: 109.4
C4-C5-C6: 113.4
C5-C6-Br7: 110.3
C5-C6-C8: 111.8
Br7-C6-C8: 110.1
C6-C8-C9: 112.2
C8-C9-C10: 111.2
C9-C10-O11: 122.0
C9-C10-C4: 114.9

**CS[C@@H]1C[C@H](/C=N/O)CCC[C@@H]1O**

bond: length (Å)
C1-S2: 1.803
S2-C3: 1.822
C3-C4: 1.529
C4-C5: 1.539
C5-C6: 1.495
C6=N7: 1.272
N7-O8: 1.406
C5-C9: 1.536
C9-C10: 1.528
C10-C11: 1.528
C11-C12: 1.526
C12-O13: 1.416
C12-C3: 1.532
C1-H14: 1.088
C1-H15: 1.087
C1-H16: 1.087
C3-H17: 1.094
C4-H18: 1.092
C4-H19: 1.092
C5-H20: 1.092
C6-H21: 1.090
O8-H22: 0.959
C9-H23: 1.094
C9-H24: 1.092
C10-H25: 1.090
C10-H26: 1.089
C11-H27: 1.091
C11-H28: 1.093
C12-H29: 1.097
O13-H30: 0.966

angle: value (degrees)
C1-S2-C3: 100.8
S2-C3-C4: 107.0
S2-C3-C12: 110.7
C4-C3-C12: 115.5
C3-C4-C5: 112.0
C4-C5-C6: 110.1
C4-C5-C9: 114.0
C6-C5-C9: 108.9
C5-C6-N7: 120.0
C6-N7-O8: 110.6
C5-C9-C10: 115.5
C9-C10-C11: 115.4
C10-C11-C12: 114.2
C11-C12-O13: 107.1

**CS[C@@H]1NC(=O)[C@H]1C(C)=O**

bond: length (Å)
C1-S2: 1.801
S2-C3: 1.794
C3-N4: 1.464
N4-C5: 1.364
C5=O6: 1.201
C5-C7: 1.551
C7-C8: 1.514
C8-C9: 1.501
C8=O10: 1.210
C7-C3: 1.542
C1-H11: 1.087
C1-H12: 1.088
C1-H13: 1.087
C3-H14: 1.088
N4-H15: 1.007
C7-H16: 1.088
C9-H17: 1.085
C9-H18: 1.091
C9-H19: 1.091

angle: value (degrees)
C1-S2-C3: 101.1
S2-C3-N4: 116.8
S2-C3-C7: 119.6
N4-C3-C7: 87.5
C3-N4-C5: 96.0
N4-C5-O6: 133.9
N4-C5-C7: 90.8
O6-C5-C7: 135.2
C5-C7-C8: 112.2
C5-C7-C3: 85.6
C8-C7-C3: 116.8
C7-C8-C9: 114.8
C7-C8-O10: 121.6
C9-C8-O10: 123.6

**NC(=O)c1cncnc1C(=O)NCN(/C=N\O)c1nnsn1**

bond: length (Å)
N1-C2: 1.341
C2=O3: 1.221
C2-C4: 1.520
C4:C5: 1.404
C5:N6: 1.327
N6:C7: 1.333
C7:N8: 1.323
N8:C9: 1.344
C9-C10: 1.515
C10=O11: 1.226
C10-N12: 1.346
N12-C13: 1.437
C13-N14: 1.471
N14-C15: 1.390
C15=N16: 1.278
N16-O17: 1.411
N14-C18: 1.384
C18:N19: 1.375
N19:N20: 1.291
N20:S21: 1.649
S21:N22: 1.618
C9:C4: 1.398
N22:C18: 1.317
N1-H23: 1.004
N1-H24: 1.012
C5-H25: 1.081
C7-H26: 1.081
N12-H27: 1.009
C13-H28: 1.084
C13-H29: 1.081
C15-H30: 1.079
O17-H31: 0.960

angle: value (degrees)
N1-C2-O3: 123.5
N1-C2-C4: 118.8
O3-C2-C4: 117.6
C2-C4-C5: 112.8
C2-C4-C9: 132.1
C5-C4-C9: 114.9
C4-C5-N6: 124.3
C5-N6-C7: 115.2
N6-C7-N8: 126.3
C7-N8-C9: 118.0
N8-C9-C10: 112.1
N8-C9-C4: 121.0
C10-C9-C4: 126.9
C9-C10-O11: 124.1

**CC[C@@](O)(CN)OC**

bond: length (Å)
C1-C2: 1.521
C2-C3: 1.521
C3-O4: 1.398
C3-C5: 1.525
C5-N6: 1.462
C3-O7: 1.423
O7-C8: 1.415
C1-H9: 1.089
C1-H10: 1.089
C1-H11: 1.089
C2-H12: 1.090
C2-H13: 1.090
O4-H14: 0.969
C5-H15: 1.089
C5-H16: 1.091
N6-H17: 1.011
N6-H18: 1.009
C8-H19: 1.086
C8-H20: 1.092
C8-H21: 1.089

angle: value (degrees)
C1-C2-C3: 114.1
C2-C3-O4: 106.9
C2-C3-C5: 113.7
C2-C3-O7: 112.3
O4-C3-C5: 109.4
O4-C3-O7: 111.0
C5-C3-O7: 103.5
C3-C5-N6: 107.7
C3-O7-C8: 114.9

**CC(=O)c1c[nH]c(CN)n1**

bond: length (Å)
C1-C2: 1.503
C2=O3: 1.217
C2-C4: 1.472
C4:C5: 1.372
C5:N6: 1.365
N6:C7: 1.362
C7-C8: 1.492
C8-N9: 1.464
C7:N10: 1.309
N10:C4: 1.383
C1-H11: 1.089
C1-H12: 1.089
C1-H13: 1.085
C5-H14: 1.074
N6-H15: 1.005
C8-H16: 1.091
C8-H17: 1.091
N9-H18: 1.010
N9-H19: 1.012

angle: value (degrees)
C1-C2-O3: 122.6
C1-C2-C4: 116.8
O3-C2-C4: 120.6
C2-C4-C5: 126.6
C2-C4-N10: 123.1
C5-C4-N10: 110.4
C4-C5-N6: 105.2
C5-N6-C7: 107.7
N6-C7-C8: 121.4
N6-C7-N10: 111.6
C8-C7-N10: 127.0
C7-C8-N9: 109.6
C7-N10-C4: 105.2